**Tautomeric equilibria (calculated, gas phase, 298.15 K, ±0.4 kcal/mol)**

tautomer A	tautomer B	ΔH (A to B) (kcal/mol)	ΔG (A to B) (kcal/mol)
CCc1csc(=S)[nH]1	CCc1csc(S)n1	2.9	2.2